# Computed enthalpies of isomers of C12H13NO2 (gas phase, 298.15 K, machine-learned potential, ±0.011 eV)

isomer	enthalpy above the lowest of these (eV)
COc1ccc(C[C@@H](C#N)[C@@H]2CO2)cc1	0.000
COc1ccc(C[C@@H](C#N)[C@H]2CO2)cc1	0.012